# Enthalpies of isomers, computed (gas phase, 298.15 K, ±0.01 eV)

## C12H11NO3

{"isomer": "C#Cc1cc(C(=O)OC/C=N/O)ccc1C", "relative_enthalpy_ev": 0.000}
{"isomer": "C#Cc1cc(C(=O)OC/C=N\\O)ccc1C", "relative_enthalpy_ev": 0.013}

## C8H12O5

{"isomer": "COCCC(=O)/C=C(\\O)C(=O)OC", "relative_enthalpy_ev": 0.000}
{"isomer": "COCCC(=O)/C=C(/O)C(=O)OC", "relative_enthalpy_ev": 0.436}

## C10H12O3S

{"isomer": "CS(=O)(=O)C/C=C/c1cccc(O)c1", "relative_enthalpy_ev": 0.000}
{"isomer": "CS(=O)(=O)C/C=C\\c1cccc(O)c1", "relative_enthalpy_ev": 0.050}

## C9H11NO3

{"isomer": "CC(=O)N[C@H]1C=C[C@@H](C(=O)O)C=C1", "relative_enthalpy_ev": 0.000}
{"isomer": "CC(=O)N[C@H]1C=C[C@H](C(=O)O)C=C1", "relative_enthalpy_ev": 0.012}

## C10H9NO

{"isomer": "C=C(C=O)/C=C/c1ccncc1", "relative_enthalpy_ev": 0.000}
{"isomer": "C=C(C=O)/C=C\\c1ccncc1", "relative_enthalpy_ev": 0.168}

## C11H19N7O3

{"isomer": "CN(C)[C@@H]1CCC[C@](/C=N/O)(NC(=O)Nc2nnno2)C1", "relative_enthalpy_ev": 0.000}
{"isomer": "CN(C)[C@@H]1CCC[C@](/C=N\\O)(NC(=O)Nc2nnno2)C1", "relative_enthalpy_ev": 0.044}
{"isomer": "CN(C)[C@@H]1CCC[C@@](/C=N\\O)(NC(=O)Nc2nnno2)C1", "relative_enthalpy_ev": 0.183}
{"isomer": "CN(C)[C@@H]1CCC[C@@](/C=N/O)(NC(=O)Nc2nnno2)C1", "relative_enthalpy_ev": 0.225}